Conformers of N#Cc1cccc(S)n1, computed (gas phase, atoms numbered as in the SMILES, hydrogens last, machine-learned potential, ±0.1 kcal/mol)

{"conformer": "1", "shape": "C6-C7-S8-H13 -179°", "energy_above_the_lowest_kcal_per_mol": 0.00}
{"conformer": "2", "shape": "C6-C7-S8-H13 0°", "energy_above_the_lowest_kcal_per_mol": 1.16}